**Calculated molecules in contact (isolated molecules, best geometry found, against the relaxed molecules far apart, machine-learned potential, ±0.004 eV)**

| pair | energy gained on contact (eV) | closest contact |
| --- | --- | --- |
| CC(=O)SCO with C (methane) | 0.074 | O···H 2.69 Å |
| c1cc[nH+]cc1 (pyridinium) with c1ccncc1 (pyridine) | 1.114 | H···N 1.59 Å |